## Enthalpies of homolysis of N#CC1C=CCCC1[SiH3], calculated (isolated molecules, 298.15 K, ±0.5 kcal/mol)

bond	radicals formed	enthalpy of homolysis (kcal/mol)
C-H	N#C[C]1C=CCCC1[SiH3] + [H]	76.0
C-Si	N#CC1[CH]CCC=C1 + [SiH3]	83.5
C-H	N#CC1C=C[CH]CC1[SiH3] + [H]	84.4
Si-H	N#CC1C=CCCC1[SiH2] + [H]	92.5
C-H	N#CC1C=CCC[C]1[SiH3] + [H]	95.4
C-H	N#CC1C=CC[CH]C1[SiH3] + [H]	97.3
C-C	[C]#N + [SiH3]C1[CH]C=CCC1	101.6
C-H	N#CC1C=[C]CCC1[SiH3] + [H]	109.5
C-H	N#CC1[C]=CCCC1[SiH3] + [H]	110.8